**Conformers (calculated, gas phase, atoms numbered as in the SMILES, hydrogens last, ±0.4 kJ/mol)**

**C#CCNC(=O)[C@@H](CC)C1CC1**

conformer	shape	relative energy (kJ/mol)
1	C2-C3-N4-C5 -167°; C3-N4-C5-O6 -2°; N4-C5-C7-C8 129°; C5-C7-C8-C9 -63°; C5-C7-C10-C11 84°	0.00
2	C2-C3-N4-C5 149°; C3-N4-C5-O6 4°; N4-C5-C7-C8 -144°; C5-C7-C8-C9 66°; C5-C7-C10-C11 84°	0.72
3	C2-C3-N4-C5 179°; C3-N4-C5-O6 4°; N4-C5-C7-C8 -126°; C5-C7-C8-C9 -169°; C5-C7-C10-C11 74°	1.87
4	C2-C3-N4-C5 156°; C3-N4-C5-O6 -1°; N4-C5-C7-C8 131°; C5-C7-C8-C9 -63°; C5-C7-C10-C11 -47°	2.44
5	C2-C3-N4-C5 179°; C3-N4-C5-O6 1°; N4-C5-C7-C8 91°; C5-C7-C8-C9 65°; C5-C7-C10-C11 90°	6.28

**C#CCNC(=O)[C@@H](CN)CC(C)(C)C**

conformer	shape	relative energy (kJ/mol)
1	C2-C3-N4-C5 84°; C3-N4-C5-O6 14°; N4-C5-C7-C8 89°; C5-C7-C8-N9 -59°; C7-C8-N9-H22 82°	0.00
2	C2-C3-N4-C5 -176°; C3-N4-C5-O6 0°; N4-C5-C7-C8 38°; C5-C7-C8-N9 -70°; C7-C8-N9-H22 -68°; hydrogen bond N4-H···N9 1.99 Å	4.26
3	C2-C3-N4-C5 -96°; C3-N4-C5-O6 -8°; N4-C5-C7-C8 29°; C5-C7-C8-N9 -69°; C7-C8-N9-H22 177°; hydrogen bond N4-H···N9 1.98 Å	5.25
4	C2-C3-N4-C5 -99°; C3-N4-C5-O6 -10°; N4-C5-C7-C8 100°; C5-C7-C8-N9 -169°; C7-C8-N9-H22 -76°	10.88